**Isomers, computed (isolated molecules, 298.15 K)**

**C9H9NO2 (±0.02 eV)**

isomer,ΔH relative to the lowest isomer listed (eV)
C/C(=C\C(=O)O)c1ccncc1,0.000
O=C/C=C(\O)Cc1ccncc1,0.449
O=C(/C=C/c1ccncc1)CO,0.860
N#CC/C=C(\O)Cc1ccco1,1.390
NC(=O)C=C=CCc1ccco1,1.663
CC(=O)NC=C=Cc1ccco1,1.831
C/C(=C\c1ccccc1)[N+](=O)[O-],3.024
C=C(C)c1ccc([N+](=O)[O-])cc1,3.039

**C13H14O3S (±0.012 eV)**

isomer,ΔH relative to the lowest isomer listed (eV)
CS(=O)(=O)[C@H]1C=C[C@@H](Oc2ccccc2)C=C1,0.000
CS(=O)(=O)[C@H]1C=C[C@H](Oc2ccccc2)C=C1,0.031

**C15H25N (±0.011 eV)**

isomer,ΔH relative to the lowest isomer listed (eV)
CC(C)(C)[C@@]1(C#N)CCC[C@H]2CCC[C@H]2C1,0.000
CC(C)(C)[C@@]1(C#N)CCC[C@H]2CCC[C@@H]2C1,0.044
CC(C)(C)[C@@]1(C#N)CCC[C@@H]2CCC[C@H]2C1,0.046
CC(C)(C)[C@@]1(C#N)CCC[C@@H]2CCC[C@@H]2C1,0.087

**C15H24OS (±0.012 eV)**

isomer,ΔH relative to the lowest isomer listed (eV)
COC[C@@H](C)c1cccc([C@@H](S)CC(C)C)c1,0.000
COC[C@@H](C)c1cccc([C@H](S)CC(C)C)c1,0.023